Computed electron affinities of radicals (gas phase, 298.15 K, from a machine-learned potential, ±2 kJ/mol):

radical: anion, electron affinity (kJ/mol)
- [CH2]S(=O)C(C=O)=CC=C: C=CC=C(C=O)S([CH2-])=O, 209
- [O]P(=O)(O)OCC(O)CCO: O=P([O-])(O)OCC(O)CCO, 445